Electron affinities of radicals, computed (gas phase, 298.15 K, ±2 kJ/mol)

| radical | anion | electron affinity (kJ/mol) |
| --- | --- | --- |
| [C]#Cc1cccc2ccc(C#N)cc12 | [C-]#Cc1cccc2ccc(C#N)cc12 | 351 |